## Computed proton affinities (isolated molecules, 298.15 K, from a machine-learned potential, ±0.5 kcal/mol)

### O=[N+]([O-])CNCC(F)(F)F

ion formed: atom | proton affinity (kcal/mol)
O=[N+]([O-])C[NH2+]CC(F)(F)F: N | 191.5

### O=[N+]([O-])CNCC1CC1

O=[N+]([O-])C[NH2+]CC1CC1: N | 207.3

### O=[N+]([O-])CNCF

O=[N+]([O-])C[NH2+]CF: N | 190.6

### O=[N+]([O-])CNC[N+](=O)[O-]

O=[N+]([O-])C[NH2+]C[N+](=O)[O-]: N | 186.9

### OCCNCC(F)(F)F

OCC[NH2+]CC(F)(F)F: N | 216.2

### OCCNCC1CC1

OCC[NH2+]CC1CC1: N | 231.2

### OCCNCF

OCC[NH2+]CF: N | 213.2

### OCCNCO

OCC[NH2+]CO: N | 222.9